**Conformers, calculated (gas phase, atoms numbered as in the SMILES, hydrogens last, machine-learned potential, ±0.4 kJ/mol)**

**CSCc1cc(C[C@@H](Cl)Cc2csnc2[N+](=O)[O-])[nH]n1**

conformer	shape	energy above the lowest (kJ/mol)
1	C1-S2-C3-C4 -62°; S2-C3-C4-C5 -63°; C5-C6-C7-C8 130°; C6-C7-C8-Cl9 -176°; C7-C8-C10-C11 177°	0.00
2	C1-S2-C3-C4 62°; S2-C3-C4-C5 70°; C5-C6-C7-C8 136°; C6-C7-C8-Cl9 -176°; C7-C8-C10-C11 177°; hydrogen bond N19-H···O17 2.25 Å	0.82
3	C1-S2-C3-C4 -60°; S2-C3-C4-C5 -58°; C5-C6-C7-C8 102°; C6-C7-C8-Cl9 67°; C7-C8-C10-C11 173°	2.39
4	C1-S2-C3-C4 -179°; S2-C3-C4-C5 62°; C5-C6-C7-C8 -108°; C6-C7-C8-Cl9 -73°; C7-C8-C10-C11 171°	2.61
5	C1-S2-C3-C4 -64°; S2-C3-C4-C5 -71°; C5-C6-C7-C8 69°; C6-C7-C8-Cl9 -73°; C7-C8-C10-C11 173°	3.10

**CSCc1cc(F)c(NN)nc1/C=N/c1ccnnn1**

conformer	shape	energy above the lowest (kJ/mol)
1	C1-S2-C3-C4 66°; S2-C3-C4-C5 72°; C6-C8-N9-N10 -166°; C8-N9-N10-H28 -83°; N11-C12-C13-N14 172°	0.00
2	C1-S2-C3-C4 66°; S2-C3-C4-C5 74°; C6-C8-N9-N10 167°; C8-N9-N10-H28 -31°; N11-C12-C13-N14 170°	0.29
3	C1-S2-C3-C4 68°; S2-C3-C4-C5 23°; C6-C8-N9-N10 167°; C8-N9-N10-H28 -30°; N11-C12-C13-N14 164°	3.22
4	C1-S2-C3-C4 172°; S2-C3-C4-C5 91°; C6-C8-N9-N10 -166°; C8-N9-N10-H28 31°; N11-C12-C13-N14 -178°	4.19
5	C1-S2-C3-C4 179°; S2-C3-C4-C5 98°; C6-C8-N9-N10 167°; C8-N9-N10-H28 85°; N11-C12-C13-N14 8°	9.46